**Computed acidities (isolated molecules, 298.15 K, machine-learned potential, ±1.9 kJ/mol)**

C=CCC(N)=S

ion formed      atom  deprotonation enthalpy (kJ/mol)
C=CCC([NH-])=S  N     1440

CC(=O)CC(N)=S

ion formed          atom  deprotonation enthalpy (kJ/mol)
CC(=O)[CH-]C(N)=S   C     1384
CC(=O)CC([NH-])=S   N     1419
[CH2-]C(=O)CC(N)=S  C     1452

CC(=O)NCC(N)=S

ion formed           atom  deprotonation enthalpy (kJ/mol)
CC(=O)NCC([NH-])=S   N     1425
CC(=O)[N-]CC(N)=S    N     1439
[CH2-]C(=O)NCC(N)=S  C     1505

CC(=O)OCC(N)=S

ion formed           atom  deprotonation enthalpy (kJ/mol)
CC(=O)OCC([NH-])=S   N     1420
[CH2-]C(=O)OCC(N)=S  C     1477